# Heats of reaction (calculated, gas phase, 298.15 K, ±3 kJ/mol)

reaction,heat of reaction (kJ/mol),ΔG (kJ/mol)
NCc1ccncc1F + chlorine (ClCl) = NC(Cl)c1ccncc1F + hydrogen chloride (Cl),-135.1,-131.2
NCc1ccncc1F + chlorine (ClCl) = NCc1ccnc(Cl)c1F + hydrogen chloride (Cl),-120.8,-118.7
NCc1ccncc1F + chlorine (ClCl) = NCc1c(F)cncc1Cl + hydrogen chloride (Cl),-118.1,-115.6
NCc1ccncc1F + nitric acid (O[N+](=O)[O-]) = NCc1c(F)cncc1[N+](=O)[O-] + water (O),-106.6,-99.1